# Calculated conformers (gas phase, atoms numbered as in the SMILES, hydrogens last, ±0.4 kJ/mol)

## NC(=O)[C@H]1C[C@H]2CSC[C@@H]2N1C#C[C@@H]1C[C@](O)(F)CCO1

conformer	shape	energy above the lowest (kJ/mol)
1	H22-N1-C2-O3 -160°; N1-C2-C4-C5 154°; C15-C16-O17-H36 172°; C13 on C14 axial; O17 on C16 equatorial; F18 on C16 axial	0.0
2	H22-N1-C2-O3 9°; N1-C2-C4-C5 -105°; C15-C16-O17-H36 177°; C13 on C14 axial; O17 on C16 equatorial; F18 on C16 axial	5.6

## NC(=O)[C@H]1C[C@H]2CSC[C@@H]2N1C#C[C@@H]1C[C@@](O)(F)CCO1

conformer	shape	energy above the lowest (kJ/mol)
1	H22-N1-C2-O3 9°; N1-C2-C4-C5 -109°; C15-C16-O17-H36 -175°; C13 on C14 equatorial; O17 on C16 equatorial; F18 on C16 axial	0.0
2	H22-N1-C2-O3 6°; N1-C2-C4-C5 -115°; C15-C16-O17-H36 -175°; C13 on C14 equatorial; O17 on C16 equatorial; F18 on C16 axial	1.0
3	H22-N1-C2-O3 176°; N1-C2-C4-C5 -117°; C15-C16-O17-H36 50°; C13 on C14 equatorial; O17 on C16 equatorial; F18 on C16 axial	5.0
4	H22-N1-C2-O3 -165°; N1-C2-C4-C5 138°; C15-C16-O17-H36 49°; C13 on C14 equatorial; O17 on C16 equatorial; F18 on C16 axial	5.9

## NC(=O)[C@H]1C[C@@H]2CSC[C@@H]2N1C#C[C@H]1C[C@](O)(F)CCO1

conformer	shape	energy above the lowest (kJ/mol)
1	H22-N1-C2-O3 6°; N1-C2-C4-C5 -91°; C15-C16-O17-H36 -49°; C13 on C14 equatorial; O17 on C16 equatorial; F18 on C16 axial	0.0
2	H22-N1-C2-O3 170°; N1-C2-C4-C5 -91°; C15-C16-O17-H36 175°; C13 on C14 equatorial; O17 on C16 equatorial; F18 on C16 axial	0.2
3	H22-N1-C2-O3 174°; N1-C2-C4-C5 -119°; C15-C16-O17-H36 174°; C13 on C14 equatorial; O17 on C16 equatorial; F18 on C16 axial	0.6
4	H22-N1-C2-O3 168°; N1-C2-C4-C5 -103°; C15-C16-O17-H36 -48°; C13 on C14 equatorial; O17 on C16 equatorial; F18 on C16 axial	3.9